**Bond strengths, calculated (isolated molecules, 298.15 K, machine-learned potential, ±0.4 kcal/mol)**

**Fc1cnn[nH]1**

{"bond": "N-H", "radicals_formed": "FC1=CN=N[N]1 + hydrogen atom, [H]", "bond_dissociation_enthalpy_kcal_per_mol": 100.1}
{"bond": "C-H", "radicals_formed": "Fc1[c]nn[nH]1 + hydrogen atom, [H]", "bond_dissociation_enthalpy_kcal_per_mol": 121.1}
{"bond": "C-F", "radicals_formed": "fluorine atom, [F] + [c]1cnn[nH]1", "bond_dissociation_enthalpy_kcal_per_mol": 126.8}

**Fc1cnncn1**

{"bond": "C-H", "radicals_formed": "Fc1[c]nncn1 + hydrogen atom, [H]", "bond_dissociation_enthalpy_kcal_per_mol": 109.8}
{"bond": "C-H", "radicals_formed": "Fc1cnn[c]n1 + hydrogen atom, [H]", "bond_dissociation_enthalpy_kcal_per_mol": 111.0}
{"bond": "C-F", "radicals_formed": "fluorine atom, [F] + [c]1cnncn1", "bond_dissociation_enthalpy_kcal_per_mol": 123.6}

**Fc1cnnnc1**

{"bond": "C-H", "radicals_formed": "Fc1[c]nnnc1 + hydrogen atom, [H]", "bond_dissociation_enthalpy_kcal_per_mol": 108.2}
{"bond": "C-F", "radicals_formed": "fluorine atom, [F] + [c]1cnnnc1", "bond_dissociation_enthalpy_kcal_per_mol": 122.2}

**Fc1cnon1**

{"bond": "C-H", "radicals_formed": "Fc1[c]non1 + hydrogen atom, [H]", "bond_dissociation_enthalpy_kcal_per_mol": 121.0}
{"bond": "C-F", "radicals_formed": "fluorine atom, [F] + [c]1cnon1", "bond_dissociation_enthalpy_kcal_per_mol": 127.1}